**Geometry and vibrations, calculated (isolated molecules, Å, at the energy minimum)**

**C[S@](=O)[C@H](N)COc1ccccc1, C9H13NO2S**

26
C9H13NO2S
C 0.7071 0.0228 2.8031
S 0.9841 -1.7376 2.6182
O 2.2601 -2.0224 3.3313
C 1.4968 -1.8217 0.8317
N 2.7386 -1.1660 0.5703
C 0.4099 -1.4126 -0.1342
O 0.3350 0.0011 -0.1403
C -0.6112 0.5793 -0.9363
C -1.4955 -0.1299 -1.7421
C -2.4311 0.5707 -2.5040
C -2.4886 1.9550 -2.4661
C -1.5930 2.6533 -1.6574
C -0.6578 1.9731 -0.8957
H 0.5911 0.1819 3.8725
H 1.5747 0.5688 2.4392
H -0.1926 0.3169 2.2689
H 1.6368 -2.9015 0.7380
H 3.3925 -1.3723 1.3181
H 2.6099 -0.1647 0.5120
H 0.6667 -1.7760 -1.1324
H -0.5480 -1.8478 0.1677
H -1.4699 -1.2073 -1.7904
H -3.1172 0.0174 -3.1296
H -3.2185 2.4876 -3.0575
H -1.6244 3.7328 -1.6204
H 0.0446 2.4991 -0.2647

Frequencies (harmonic, cm-1): 29, 38, 55, 117, 142, 193, 214, 228, 244, 258, 320, 342, 396, 419, 431, 489, 514, 533, 594, 622, 674, 702, 718, 765, 831, 854, 873, 900, 937, 956, 960, 979, 999, 1015, 1043, 1050, 1071, 1093, 1105, 1170, 1176, 1196, 1226, 1279, 1294, 1310, 1331, 1337, 1359, 1408, 1432, 1445, 1470, 1492, 1509, 1536, 1639, 1651, 1659, 3012, 3050, 3051, 3065, 3154, 3167, 3186, 3192, 3203, 3213, 3221, 3487, 3589
Zero-point energy: 133.3 kcal/mol
Entropy at 298.15 K (vibrations below 60 cm^-1 counted as 60): 475.7 J/(mol K)
Rotational constants (GHz): 1.890, 0.319, 0.306

**C[S@](=O)[C@@H](N)COc1ccccc1, C9H13NO2S**

26
C9H13NO2S
C 3.4908 -2.0067 0.9986
S 1.7310 -1.9264 0.6544
O 1.4031 -3.1389 -0.1488
C 1.8254 -0.5883 -0.6377
N 2.3594 -1.0992 -1.8663
C 0.4095 -0.1039 -0.8722
O -0.0381 0.4902 0.3291
C -1.3077 0.9884 0.3441
C -2.1778 0.9391 -0.7399
C -3.4550 1.4857 -0.6127
C -3.8634 2.0744 0.5737
C -2.9813 2.1167 1.6525
C -1.7104 1.5780 1.5427
H 3.7999 -1.0919 1.5026
H 3.6389 -2.8606 1.6546
H 4.0409 -2.1577 0.0718
H 2.4330 0.2231 -0.2379
H 3.3676 -1.1463 -1.8437
H 2.0100 -2.0455 -2.0043
H -0.2276 -0.9491 -1.1546
H 0.4183 0.6191 -1.6901
H -1.8828 0.4866 -1.6739
H -4.1288 1.4448 -1.4569
H -4.8540 2.4955 0.6617
H -3.2864 2.5720 2.5841
H -1.0147 1.6007 2.3689

Frequencies (harmonic, cm-1): 32, 39, 49, 99, 138, 200, 212, 225, 242, 263, 300, 329, 360, 419, 440, 479, 514, 553, 590, 611, 623, 702, 703, 764, 831, 837, 882, 899, 942, 949, 978, 997, 1014, 1023, 1025, 1046, 1087, 1095, 1109, 1168, 1171, 1191, 1197, 1228, 1282, 1306, 1328, 1331, 1359, 1383, 1431, 1453, 1477, 1492, 1518, 1536, 1638, 1653, 1669, 3014, 3041, 3075, 3096, 3146, 3156, 3185, 3192, 3204, 3212, 3221, 3450, 3589
Zero-point energy: 132.9 kcal/mol
Entropy at 298.15 K (vibrations below 60 cm^-1 counted as 60): 479.3 J/(mol K)
Rotational constants (GHz): 1.799, 0.310, 0.292

**C[S@](=O)[C@H](N)C[N+](=O)[O-], C3H8N2O3S**

17
C3H8N2O3S
C 1.6633 -0.2371 -1.9964
S 0.3523 -1.1551 -1.1922
O -0.8292 -1.1266 -2.0895
C 0.0284 0.0937 0.1118
N 1.1209 0.0458 1.0517
C -1.3511 -0.2276 0.6581
N -1.7112 0.7405 1.7386
O -2.2871 0.2974 2.7171
O -1.4071 1.9123 1.5676
H 2.0522 -0.8686 -2.7903
H 1.2326 0.6716 -2.4126
H 2.4360 -0.0208 -1.2626
H 0.0081 1.0668 -0.3760
H 1.0405 -0.7383 1.6855
H 1.1648 0.8955 1.5967
H -2.1089 -0.1348 -0.1171
H -1.4047 -1.2147 1.1097

Frequencies (harmonic, cm-1): 16, 69, 84, 132, 193, 211, 261, 265, 329, 354, 370, 431, 518, 615, 681, 715, 775, 858, 914, 939, 952, 975, 1062, 1103, 1142, 1177, 1216, 1299, 1325, 1356, 1406, 1416, 1462, 1471, 1479, 1613, 1657, 3048, 3093, 3103, 3157, 3162, 3169, 3513, 3605
Zero-point energy: 81.0 kcal/mol
Entropy at 298.15 K (vibrations below 60 cm^-1 counted as 60): 422.1 J/(mol K)
Rotational constants (GHz): 2.890, 0.769, 0.695